## Geometry and vibrations (computed, gas phase, Å, at the energy minimum)

### CC(C)(C)[C@@H]1C[C@H](S(C)(=O)=O)CO1, C9H18O3S

31
CC(C)(C)[C@@H]1C[C@H](S(C)(=O)=O)CO1 C9H18O3S
C -1.8268 0.3779 -1.0500
C -0.3224 0.4548 0.8286
H 0.3280 -0.6602 -3.9283
C 0.4445 -1.1987 2.5015
H -0.9077 0.9726 1.6029
C 0.1854 -0.3407 -2.8982
C -1.2562 -0.5025 0.0732
H -0.7138 -1.3542 -0.3343
H 0.9955 1.4344 2.9844
H 0.6068 0.6479 -2.7424
H -0.8735 2.2345 -1.7795
H 1.4010 -1.6359 -0.0167
H 1.2997 -1.6022 3.0438
C 1.8559 -0.7790 0.4818
H -2.0445 -0.8957 0.7097
O -2.0895 0.6772 -3.6138
C -1.1245 1.7275 -0.8510
H 0.6200 -1.0616 -2.2137
H -0.2434 -0.7695 3.2320
H 2.1593 -0.0547 -0.2725
H 2.5179 0.5704 2.7577
H -0.0583 -2.0290 2.0047
S -1.5689 -0.2854 -2.6848
H 1.9780 1.7445 1.5499
H -1.7603 2.3859 -0.2505
H 2.7504 -1.1392 0.9905
O -2.0611 -1.6330 -2.6966
C 0.9111 -0.1444 1.4994
H -2.9124 0.4687 -1.0180
O 0.0637 1.4181 -0.1507
C 1.6459 0.9716 2.2406

Vibrational wavenumbers, cm⁻¹: 52, 62, 74, 152, 174, 194, 201, 221, 242, 259, 270, 283, 303, 335, 340, 359, 384, 429, 434, 473, 515, 543, 594, 669, 736, 789, 799, 869, 947, 953, 956, 962, 965, 970, 989, 1006, 1014, 1037, 1068, 1086, 1106, 1125, 1160, 1195, 1230, 1249, 1259, 1274, 1293, 1316, 1326, 1356, 1358, 1368, 1388, 1398, 1403, 1408, 1433, 1454, 1459, 1486, 1493, 1496, 1504, 1513, 1515, 1527, 1530, 2959, 3015, 3027, 3031, 3035, 3068, 3084, 3094, 3101, 3103, 3105, 3111, 3123, 3127, 3127, 3136, 3170, 3187
Zero-point energy: 705 kJ/mol
Entropy at 298.15 K (vibrations below 60 cm^-1 counted as 60): 490.7 J/(mol K)
Rotational constants (GHz): 1.478, 0.422, 0.404

### C=CC=C=CO, C5H6O

12
C=CC=C=CO C5H6O
H -0.7264 -2.2573 2.5415
O -0.1141 2.8072 -1.6385
H 0.2377 2.9773 -0.7609
C -0.1825 1.4493 -1.8161
C -0.0270 -1.8544 1.8251
H 1.5349 -0.7431 -0.0445
H -0.5692 1.1917 -2.7907
H -1.4255 -0.5855 0.8976
C 0.5135 -0.3733 -0.0589
H 0.9923 -2.2153 1.8608
C 0.1692 0.5433 -0.9402
C -0.4030 -0.9399 0.9247

Vibrational wavenumbers, cm⁻¹: 90, 114, 205, 292, 361, 427, 494, 635, 659, 833, 906, 913, 930, 1019, 1024, 1167, 1198, 1272, 1312, 1340, 1436, 1491, 1668, 2009, 3124, 3150, 3176, 3209, 3248, 3826
Zero-point energy: 248 kJ/mol
Entropy at 298.15 K (vibrations below 60 cm^-1 counted as 60): 337.2 J/(mol K)
Rotational constants (GHz): 18.541, 1.369, 1.342

### COCC[C@@]1(CO)N[C@@H](O)[C@@H](C(N)=O)[C@H](Sc2nnns2)[C@]1(S)Cl, C11H18ClN5O4S3

42
COCC[C@@]1(CO)N[C@@H](O)[C@@H](C(N)=O)[C@H](Sc2nnns2)[C@]1(S)Cl C11H18ClN5O4S3
C 1.5350 0.3305 0.1701
H 1.1909 -0.6277 -2.6606
N 3.5171 0.1359 4.5107
H 3.2499 -2.9987 0.1688
C 3.3850 0.2104 2.3107
N 3.5188 -2.4621 -0.6331
C 0.2365 -1.3337 -1.1164
H 1.4255 0.9574 -0.7196
H -4.9799 0.4432 -1.8600
H -3.3822 1.7323 -0.6830
C -4.1958 0.1800 -2.5765
C 0.3093 0.6280 1.0656
H -0.4926 1.3926 -1.5762
O 0.2842 -0.5854 -2.3198
H -2.0572 -0.4620 1.9620
S 0.3135 2.3361 1.6887
H -2.6511 2.2070 -2.2221
H -4.3739 -0.8225 -2.9545
H 1.3517 2.1610 2.5194
S 3.8939 -1.3785 2.6306
S 3.1575 0.9431 0.7380
C -2.2459 0.2639 1.1746
O -2.6929 1.5000 1.6896
N -0.9044 -0.9941 -0.3174
H -1.1468 2.4525 -0.3249
O 2.9895 -0.9035 -2.1705
C -1.0094 0.3556 0.2559
C -2.6239 1.4577 -1.4227
Cl 0.3705 -0.4873 2.4960
H -3.0583 -0.1216 0.5607
H 0.1406 -2.3973 -1.3562
O -2.9261 0.1827 -1.9635
C 1.5163 -1.1282 -0.2864
H -2.0363 1.8195 2.3153
H -1.7388 -1.1479 -0.8721
H 4.3017 -2.7621 -1.1868
C 2.7364 -1.4735 -1.1191
N 3.8568 -1.0780 4.2773
H -4.2285 0.8897 -3.4079
N 3.2469 0.8941 3.4246
C -1.2404 1.4725 -0.7933
H 1.4570 -1.7817 0.5836

Vibrational wavenumbers, cm⁻¹: 35, 43, 54, 58, 68, 76, 81, 89, 115, 127, 143, 151, 170, 186, 195, 213, 219, 234, 240, 254, 266, 272, 290, 298, 308, 322, 331, 339, 353, 373, 393, 427, 440, 444, 468, 489, 507, 535, 556, 576, 602, 617, 629, 634, 666, 693, 706, 728, 740, 760, 784, 825, 836, 875, 897, 921, 938, 962, 985, 1014, 1029, 1040, 1050, 1066, 1083, 1091, 1095, 1104, 1109, 1127, 1148, 1167, 1180, 1193, 1206, 1223, 1229, 1242, 1259, 1270, 1285, 1291, 1323, 1335, 1346, 1374, 1377, 1381, 1403, 1428, 1434, 1438, 1455, 1468, 1482, 1499, 1514, 1518, 1542, 1547, 1629, 1745, 2671, 2995, 3000, 3016, 3042, 3057, 3058, 3074, 3079, 3091, 3128, 3140, 3149, 3518, 3596, 3660, 3739, 3795
Zero-point energy: 832 kJ/mol
Entropy at 298.15 K (vibrations below 60 cm^-1 counted as 60): 701.3 J/(mol K)
Rotational constants (GHz): 0.317, 0.146, 0.118

### COCC[C@@]1(CO)N[C@@H](O)[C@H](C(N)=O)[C@@H](Sc2nnns2)[C@@]1(S)Cl, C11H18ClN5O4S3

42
COCC[C@@]1(CO)N[C@@H](O)[C@H](C(N)=O)[C@@H](Sc2nnns2)[C@@]1(S)Cl C11H18ClN5O4S3
H -2.4454 2.7533 2.4595
C -1.9973 2.3852 1.5306
C 1.9496 -1.3857 0.3422
H 2.1654 -1.7471 1.3481
H 4.1630 -0.4308 0.5902
N 2.5232 -2.4301 -1.8276
C -0.2126 1.3630 -0.6110
H -2.7632 4.9435 -0.3524
S -0.0038 -3.3275 0.2445
C 2.9313 -2.0739 -0.5949
C -3.0008 4.1263 0.3218
C 0.0222 0.8214 0.8229
H 0.2399 -1.3260 -1.0052
H -2.3052 -2.0815 0.7344
H -3.4876 4.5233 1.2160
H -2.7072 1.6884 1.0787
H 0.0283 2.5503 2.0760
O 0.4025 2.6201 -0.7595
O 4.0976 -2.1908 -0.2385
H 3.2180 -2.8356 -2.4299
H 0.2302 0.7068 -1.3584
C -0.6667 1.7363 1.8622
O -1.7872 3.4861 0.6567
C 2.3297 0.1073 0.3333
N 1.4291 0.8286 1.2006
N -0.3866 -3.0024 -2.4282
C -0.4411 -0.6698 0.9133
H -1.2816 1.4203 -0.8266
O 3.6091 0.3186 0.8537
H 2.2937 0.4747 -0.7051
S -1.5739 -5.0655 -1.6626
H 1.7506 1.7887 1.2337
Cl -0.2903 -1.2730 2.6049
N -0.9830 -3.5658 -3.5089
S -2.1762 -0.7959 0.3860
H -0.2115 3.2579 -0.3723
H -3.6847 3.4327 -0.1751
H 1.5665 -2.4053 -2.1436
N -1.6295 -4.6392 -3.2972
C -0.6105 -3.7007 -1.3351
H -0.7693 1.1790 2.7905
C 0.4652 -1.5651 0.0322

Vibrational wavenumbers, cm⁻¹: 24, 33, 43, 45, 68, 76, 89, 98, 117, 135, 160, 167, 176, 184, 193, 205, 219, 237, 238, 250, 253, 265, 272, 285, 297, 309, 320, 333, 368, 373, 412, 423, 455, 464, 470, 497, 538, 554, 566, 588, 609, 620, 625, 637, 646, 651, 663, 724, 742, 766, 779, 807, 817, 867, 905, 928, 933, 982, 1000, 1012, 1034, 1036, 1058, 1074, 1100, 1105, 1114, 1116, 1131, 1144, 1150, 1168, 1182, 1188, 1220, 1227, 1233, 1256, 1281, 1282, 1295, 1299, 1321, 1342, 1370, 1376, 1390, 1394, 1406, 1414, 1425, 1452, 1461, 1469, 1486, 1500, 1506, 1515, 1516, 1534, 1656, 1732, 2697, 2931, 3005, 3009, 3044, 3054, 3066, 3071, 3087, 3100, 3116, 3126, 3147, 3529, 3529, 3684, 3685, 3718
Zero-point energy: 832 kJ/mol
Entropy at 298.15 K (vibrations below 60 cm^-1 counted as 60): 700.1 J/(mol K)
Rotational constants (GHz): 0.249, 0.139, 0.114

### COCC[C@@]1(CO)N[C@@H](O)[C@H](C(N)=O)[C@@H](Sc2nnns2)[C@]1(S)Cl, C11H18ClN5O4S3

42
COCC[C@@]1(CO)N[C@@H](O)[C@H](C(N)=O)[C@@H](Sc2nnns2)[C@]1(S)Cl C11H18ClN5O4S3
Cl -1.4619 0.8860 -2.5817
C -0.1160 -3.2761 0.1128
O 2.4126 2.7385 0.6238
N -5.5465 -2.1374 1.2698
N -0.7554 -4.1467 0.9225
C 1.5264 3.2284 -0.3755
H -1.5819 -3.8414 1.4093
O 0.6894 -3.6014 -0.7410
H -0.4084 2.8549 -1.1273
N -3.3551 -2.5292 1.0675
H -0.3244 -1.5234 -1.7586
C -0.9863 -1.2151 -0.9462
C 1.4022 0.5796 -1.5930
H -0.6320 -5.1255 0.7325
C 3.5868 3.5270 0.7173
S -2.5310 -2.0112 -1.5205
S -5.2529 -1.6884 -0.3182
C -1.0528 0.3272 -0.9239
C 0.2259 2.4514 -0.3371
H -1.1618 -1.6703 1.1490
H 1.2313 -0.4028 -2.0276
H 1.3125 4.2840 -0.1841
H -0.2694 2.6487 0.6116
N -4.4705 -2.5257 1.8389
H 1.6777 -1.3851 0.1292
C -0.4344 -1.8034 0.3495
H 0.5548 -1.1804 2.6756
H 1.3198 1.3049 -2.4067
C -3.6062 -2.0890 -0.1465
H 1.4111 0.8012 1.2072
H 4.2147 3.0806 1.4817
H 2.0144 3.1603 -1.3545
N 0.6094 0.3388 0.7938
H -3.3260 0.8049 -0.6142
O 1.2341 -1.4928 2.0691
H 3.3374 4.5515 1.0005
H 4.1229 3.5387 -0.2351
H 2.8101 1.2474 -0.4200
S -2.3163 0.9193 0.2562
O 2.7115 0.5412 -1.0716
C 0.3317 0.9234 -0.5153
C 0.8527 -1.0927 0.7810

Vibrational wavenumbers, cm⁻¹: 34, 41, 47, 62, 75, 79, 87, 108, 119, 130, 140, 161, 164, 183, 191, 194, 197, 226, 237, 248, 256, 265, 272, 281, 298, 299, 317, 348, 364, 382, 388, 422, 445, 468, 490, 506, 513, 533, 559, 576, 579, 603, 628, 636, 660, 668, 686, 730, 754, 775, 799, 816, 841, 864, 903, 919, 946, 985, 1000, 1019, 1026, 1031, 1055, 1075, 1096, 1105, 1108, 1124, 1131, 1144, 1161, 1162, 1182, 1196, 1200, 1217, 1234, 1245, 1265, 1279, 1288, 1316, 1317, 1325, 1354, 1371, 1378, 1385, 1404, 1426, 1430, 1450, 1463, 1476, 1481, 1496, 1502, 1514, 1523, 1538, 1640, 1763, 2702, 3001, 3013, 3030, 3043, 3064, 3067, 3075, 3080, 3103, 3114, 3123, 3153, 3522, 3558, 3697, 3700, 3791
Zero-point energy: 833 kJ/mol
Entropy at 298.15 K (vibrations below 60 cm^-1 counted as 60): 701.5 J/(mol K)
Rotational constants (GHz): 0.312, 0.131, 0.116

### COCC[C@@]1(CO)N[C@@H](O)[C@H](C(N)=O)[C@H](Sc2nnns2)[C@@]1(S)Cl, C11H18ClN5O4S3

42
COCC[C@@]1(CO)N[C@@H](O)[C@H](C(N)=O)[C@H](Sc2nnns2)[C@@]1(S)Cl C11H18ClN5O4S3
C -0.8941 -0.2624 0.6310
H -2.3202 1.0452 -0.2221
N -0.2260 0.8568 1.2877
N 3.0647 -2.0699 -2.4432
C 0.2321 -1.2780 0.2613
H 4.8111 1.0212 -1.4277
H -1.3555 -0.9559 2.5956
H -3.7750 -0.1693 0.9031
O -2.5413 -0.7008 -1.2083
H -2.0187 -1.2474 -1.8007
H 2.2976 0.3201 1.2087
C 1.9172 0.6343 0.2336
S 2.1195 -1.6117 -4.7163
C -3.1820 -0.1610 1.8233
H -3.7656 -0.6726 2.5970
H -1.0277 0.7001 -1.3397
H 1.8265 3.1217 0.8281
C -1.8699 -0.8960 1.6386
H -0.9161 1.4901 1.6743
Cl 0.9925 -1.9088 1.7821
S 1.0483 -0.2524 -2.2518
C 3.0530 1.3429 -0.4907
S -0.4266 -2.7168 -0.6326
H -4.7209 1.4150 3.2338
H -4.7325 1.9264 1.5313
O -2.9305 1.1741 2.2244
H 0.7692 -3.3061 -0.7705
C -1.6845 0.2453 -0.6000
H -3.8604 2.8920 2.7453
C 0.7595 1.5856 0.5222
N 3.7577 -2.8134 -3.3448
C -4.1291 1.8843 2.4430
H 2.2036 -1.3752 -0.5384
O 3.0751 2.5597 -0.6099
N 4.0642 0.5643 -0.9351
H -2.1124 -1.9118 1.3242
H 0.3806 1.9874 -0.4320
C 2.1324 -1.3518 -3.0333
O 1.1533 2.6519 1.3383
C 1.4191 -0.6237 -0.4893
H 4.0042 -0.4376 -0.9806
N 3.4078 -2.6956 -4.5601

Vibrational wavenumbers, cm⁻¹: 24, 38, 42, 54, 63, 74, 80, 109, 116, 123, 142, 150, 169, 177, 190, 199, 203, 233, 236, 244, 247, 269, 274, 283, 302, 316, 344, 360, 365, 375, 396, 414, 441, 443, 464, 471, 499, 542, 554, 579, 590, 610, 623, 629, 648, 648, 684, 696, 722, 740, 767, 805, 838, 880, 883, 924, 963, 977, 986, 1008, 1022, 1032, 1038, 1082, 1092, 1103, 1113, 1119, 1134, 1148, 1167, 1175, 1178, 1193, 1206, 1233, 1238, 1263, 1266, 1275, 1300, 1306, 1310, 1324, 1348, 1367, 1380, 1402, 1407, 1413, 1420, 1426, 1457, 1468, 1480, 1497, 1500, 1514, 1522, 1546, 1646, 1739, 2684, 2921, 2996, 3002, 3039, 3058, 3064, 3069, 3071, 3106, 3114, 3128, 3145, 3529, 3578, 3711, 3731, 3812
Zero-point energy: 830 kJ/mol
Entropy at 298.15 K (vibrations below 60 cm^-1 counted as 60): 706.0 J/(mol K)
Rotational constants (GHz): 0.298, 0.131, 0.114